Conformers, computed (isolated molecules, atoms numbered as in the SMILES, hydrogens last, ±0.4 kJ/mol)

N#CCCc1cccc(S)c1

{"conformer": "1", "shape": "C2-C3-C4-C5 -65°; C3-C4-C5-C6 -94°; C8-C9-S10-H19 165°", "delta_e_kj_per_mol": 0.00}
{"conformer": "2", "shape": "C2-C3-C4-C5 65°; C3-C4-C5-C6 -89°; C8-C9-S10-H19 1°", "delta_e_kj_per_mol": 0.85}
{"conformer": "3", "shape": "C2-C3-C4-C5 -180°; C3-C4-C5-C6 -92°; C8-C9-S10-H19 -1°", "delta_e_kj_per_mol": 1.04}
{"conformer": "4", "shape": "C2-C3-C4-C5 -180°; C3-C4-C5-C6 -89°; C8-C9-S10-H19 -179°", "delta_e_kj_per_mol": 1.21}

N#Cc1cccc(CCCO)c1

{"conformer": "1", "shape": "C6-C7-C8-C9 -81°; C7-C8-C9-C10 -59°; C8-C9-C10-O11 -57°; C9-C10-O11-H22 -179°", "delta_e_kj_per_mol": 0.00}
{"conformer": "2", "shape": "C6-C7-C8-C9 99°; C7-C8-C9-C10 -60°; C8-C9-C10-O11 -58°; C9-C10-O11-H22 -176°", "delta_e_kj_per_mol": 0.46}
{"conformer": "3", "shape": "C6-C7-C8-C9 -94°; C7-C8-C9-C10 61°; C8-C9-C10-O11 56°; C9-C10-O11-H22 69°", "delta_e_kj_per_mol": 1.55}
{"conformer": "4", "shape": "C6-C7-C8-C9 87°; C7-C8-C9-C10 180°; C8-C9-C10-O11 62°; C9-C10-O11-H22 -179°", "delta_e_kj_per_mol": 3.01}
{"conformer": "5", "shape": "C6-C7-C8-C9 92°; C7-C8-C9-C10 179°; C8-C9-C10-O11 -62°; C9-C10-O11-H22 -179°", "delta_e_kj_per_mol": 3.60}

N#Cc1cccc(CCCc2ccccc2)c1

{"conformer": "1", "shape": "C6-C7-C8-C9 -66°; C7-C8-C9-C10 -60°; C8-C9-C10-C11 -58°; C9-C10-C11-C12 -59°", "delta_e_kj_per_mol": 0.00}
{"conformer": "2", "shape": "C6-C7-C8-C9 -117°; C7-C8-C9-C10 61°; C8-C9-C10-C11 59°; C9-C10-C11-C12 -115°", "delta_e_kj_per_mol": 0.89}
{"conformer": "3", "shape": "C6-C7-C8-C9 89°; C7-C8-C9-C10 -180°; C8-C9-C10-C11 63°; C9-C10-C11-C12 73°", "delta_e_kj_per_mol": 2.55}
{"conformer": "4", "shape": "C6-C7-C8-C9 -89°; C7-C8-C9-C10 180°; C8-C9-C10-C11 62°; C9-C10-C11-C12 72°", "delta_e_kj_per_mol": 2.80}

N#Cc1cccc(CC[N+](=O)[O-])c1

{"conformer": "1", "shape": "C6-C7-C8-C9 93°; C7-C8-C9-N10 -62°; C8-C9-N10-O11 -53°", "delta_e_kj_per_mol": 0.00}
{"conformer": "2", "shape": "C6-C7-C8-C9 81°; C7-C8-C9-N10 63°; C8-C9-N10-O11 -132°", "delta_e_kj_per_mol": 1.83}
{"conformer": "3", "shape": "C6-C7-C8-C9 -88°; C7-C8-C9-N10 179°; C8-C9-N10-O11 -88°", "delta_e_kj_per_mol": 3.81}

NC(=O)CCc1cccc(C2CC2)c1

{"conformer": "1", "shape": "H15-N1-C2-O3 -9°; N1-C2-C4-C5 -126°; C2-C4-C5-C6 66°; C4-C5-C6-C7 90°; C9-C10-C11-C12 35°", "delta_e_kj_per_mol": 0.00}
{"conformer": "2", "shape": "H15-N1-C2-O3 -10°; N1-C2-C4-C5 -121°; C2-C4-C5-C6 63°; C4-C5-C6-C7 -93°; C9-C10-C11-C12 -34°", "delta_e_kj_per_mol": 0.77}
{"conformer": "3", "shape": "H15-N1-C2-O3 -165°; N1-C2-C4-C5 -121°; C2-C4-C5-C6 62°; C4-C5-C6-C7 84°; C9-C10-C11-C12 -76°", "delta_e_kj_per_mol": 3.37}
{"conformer": "4", "shape": "H15-N1-C2-O3 7°; N1-C2-C4-C5 -178°; C2-C4-C5-C6 -180°; C4-C5-C6-C7 91°; C9-C10-C11-C12 -145°", "delta_e_kj_per_mol": 5.12}
{"conformer": "5", "shape": "H15-N1-C2-O3 -175°; N1-C2-C4-C5 180°; C2-C4-C5-C6 179°; C4-C5-C6-C7 90°; C9-C10-C11-C12 35°", "delta_e_kj_per_mol": 5.17}

NC(=O)CCc1cccc(Cc2ccccc2)c1

{"conformer": "1", "shape": "H19-N1-C2-O3 13°; N1-C2-C4-C5 115°; C2-C4-C5-C6 -66°; C4-C5-C6-C7 -96°; C9-C10-C11-C12 113°", "delta_e_kj_per_mol": 0.00}
{"conformer": "2", "shape": "H19-N1-C2-O3 -163°; N1-C2-C4-C5 -112°; C2-C4-C5-C6 57°; C4-C5-C6-C7 84°; C9-C10-C11-C12 -91°", "delta_e_kj_per_mol": 2.72}
{"conformer": "3", "shape": "H19-N1-C2-O3 -167°; N1-C2-C4-C5 -130°; C2-C4-C5-C6 67°; C4-C5-C6-C7 -89°; C9-C10-C11-C12 -63°", "delta_e_kj_per_mol": 12.59}
{"conformer": "4", "shape": "H19-N1-C2-O3 -167°; N1-C2-C4-C5 -130°; C2-C4-C5-C6 67°; C4-C5-C6-C7 -88°; C9-C10-C11-C12 -55°", "delta_e_kj_per_mol": 12.68}